Computed positions (Å), relaxed molecules. Atoms in the order of the SMILES, hydrogens last

O=C(O)[C@@H](NCCl)Oc1ccccc1

Bonds of each atom but hydrogen, with their lengths:
O1: C2 1.202
C2: O1 1.202, O3 1.337, C4 1.526
O3: C2 1.337, H15 0.966
C4: C2 1.526, N5 1.429, O8 1.409, H16 1.099
N5: C4 1.429, C6 1.406, H17 1.011
C6: N5 1.406, Cl7 1.840, H18 1.082, H19 1.085
Cl7: C6 1.840
O8: C4 1.409, C9 1.373
C9: O8 1.373, C10 1.393, C14 1.390
C10: C9 1.393, C11 1.386, H20 1.080
C11: C10 1.386, C12 1.394, H21 1.081
C12: C11 1.394, C13 1.387, H22 1.079
C13: C12 1.387, C14 1.394, H23 1.081
C14: C9 1.390, C13 1.394, H24 1.079

Angles: O1–C2–O3 124°, O1–C2–C4 124°, O3–C2–C4 112°, C2–C4–N5 108°, C2–C4–O8 112°, N5–C4–O8 108°, C4–N5–C6 116°, N5–C6–Cl7 114°, C4–O8–C9 119°, O8–C9–C10 115°, O8–C9–C14 125°, C10–C9–C14 120°, C9–C10–C11 120°, C10–C11–C12 120°, C11–C12–C13 119°, C12–C13–C14 121°, C9–C14–C13 119°

| atom | x (Å) | y (Å) | z (Å) |
| --- | --- | --- | --- |
| O1 | 1.403 | -2.634 | 2.311 |
| C2 | 0.705 | -2.086 | 1.501 |
| O3 | -0.438 | -2.593 | 1.029 |
| C4 | 0.997 | -0.702 | 0.929 |
| N5 | 2.397 | -0.457 | 1.075 |
| C6 | 2.799 | 0.885 | 0.951 |
| Cl7 | 2.123 | 1.999 | 2.250 |
| O8 | 0.685 | -0.617 | -0.442 |
| C9 | -0.474 | 0.012 | -0.826 |
| C10 | -0.474 | 0.500 | -2.131 |
| C11 | -1.598 | 1.141 | -2.627 |
| C12 | -2.726 | 1.308 | -1.826 |
| C13 | -2.717 | 0.813 | -0.530 |
| C14 | -1.599 | 0.154 | -0.022 |
| H15 | -0.559 | -3.450 | 1.459 |
| H16 | 0.389 | 0.025 | 1.485 |
| H17 | 2.772 | -0.940 | 1.880 |
| H18 | 3.874 | 0.973 | 1.036 |
| H19 | 2.443 | 1.309 | 0.018 |
| H20 | 0.412 | 0.368 | -2.734 |
| H21 | -1.590 | 1.520 | -3.639 |
| H22 | -3.600 | 1.810 | -2.212 |
| H23 | -3.590 | 0.923 | 0.098 |
| H24 | -1.633 | -0.261 | 0.973 |

NC(=S)Nc1ccco1

Bonds of each atom but hydrogen, with their lengths:
N1: C2 1.342, H10 1.001, H11 1.003
C2: N1 1.342, S3 1.662, N4 1.368
S3: C2 1.662
N4: C2 1.368, C5 1.381, H12 1.007
C5: N4 1.381, C6 1.359, O9 1.352
C6: C5 1.359, C7 1.434, H13 1.075
C7: C6 1.434, C8 1.349, H14 1.076
C8: C7 1.349, O9 1.377, H15 1.073
O9: C5 1.352, C8 1.377

Angles: N1–C2–S3 123°, N1–C2–N4 118°, S3–C2–N4 119°, C2–N4–C5 132°, N4–C5–C6 130°, N4–C5–O9 119°, C6–C5–O9 111°, C5–C6–C7 105°, C6–C7–C8 107°, C7–C8–O9 110°, C5–O9–C8 107°

| atom | x (Å) | y (Å) | z (Å) |
| --- | --- | --- | --- |
| N1 | 0.682 | 0.632 | -2.228 |
| C2 | 1.405 | 1.145 | -1.221 |
| S3 | 2.708 | 2.147 | -1.465 |
| N4 | 1.039 | 0.817 | 0.056 |
| C5 | 0.036 | 0.005 | 0.549 |
| C6 | -0.266 | -0.336 | 1.829 |
| C7 | -1.411 | -1.194 | 1.735 |
| C8 | -1.711 | -1.305 | 0.424 |
| O9 | -0.823 | -0.566 | -0.325 |
| H10 | 0.961 | 0.892 | -3.154 |
| H11 | -0.113 | 0.040 | -2.073 |
| H12 | 1.637 | 1.240 | 0.747 |
| H13 | 0.256 | -0.022 | 2.715 |
| H14 | -1.937 | -1.664 | 2.547 |
| H15 | -2.463 | -1.828 | -0.135 |

COc1ccc(CC(=O)O/N=C\CF)cc1

Bonds of each atom but hydrogen, with their lengths:
C1: O2 1.414, H17 1.091, H18 1.091, H19 1.086
O2: C1 1.414, C3 1.360
C3: O2 1.360, C4 1.392, C16 1.396
C4: C3 1.392, C5 1.394, H20 1.078
C5: C4 1.394, C6 1.389, H21 1.082
C6: C5 1.389, C7 1.513, C15 1.396
C7: C6 1.513, C8 1.506, H22 1.086, H23 1.087
C8: C7 1.506, O9 1.196, O10 1.376
O9: C8 1.196
O10: C8 1.376, N11 1.415
N11: O10 1.415, C12 1.274
C12: N11 1.274, C13 1.493, H24 1.082
C13: C12 1.493, F14 1.381, H25 1.088, H26 1.089
F14: C13 1.381
C15: C6 1.396, C16 1.384, H27 1.082
C16: C3 1.396, C15 1.384, H28 1.080

Angles: C1–O2–C3 117°, O2–C3–C4 124°, O2–C3–C16 116°, C4–C3–C16 120°, C3–C4–C5 119°, C4–C5–C6 121°, C5–C6–C7 120°, C5–C6–C15 118°, C7–C6–C15 121°, C6–C7–C8 110°, C7–C8–O9 125°, C7–C8–O10 118°, O9–C8–O10 117°, C8–O10–N11 114°, O10–N11–C12 108°, N11–C12–C13 125°, C12–C13–F14 109°, C6–C15–C16 121°, C3–C16–C15 120°

| atom | x (Å) | y (Å) | z (Å) |
| --- | --- | --- | --- |
| C1 | -2.288 | -3.400 | 2.223 |
| O2 | -1.924 | -2.070 | 2.538 |
| C3 | -1.651 | -1.244 | 1.493 |
| C4 | -1.712 | -1.622 | 0.155 |
| C5 | -1.409 | -0.687 | -0.834 |
| C6 | -1.049 | 0.615 | -0.512 |
| C7 | -0.730 | 1.609 | -1.607 |
| C8 | 0.464 | 1.148 | -2.401 |
| O9 | 0.412 | 0.606 | -3.466 |
| O10 | 1.715 | 1.302 | -1.850 |
| N11 | 1.729 | 2.005 | -0.622 |
| C12 | 2.910 | 1.958 | -0.147 |
| C13 | 4.069 | 1.257 | -0.776 |
| F14 | 5.170 | 1.400 | 0.045 |
| C15 | -0.990 | 0.975 | 0.835 |
| C16 | -1.289 | 0.061 | 1.830 |
| H17 | -3.201 | -3.429 | 1.626 |
| H18 | -1.488 | -3.912 | 1.687 |
| H19 | -2.462 | -3.894 | 3.174 |
| H20 | -1.989 | -2.624 | -0.131 |
| H21 | -1.456 | -0.987 | -1.873 |
| H22 | -0.550 | 2.591 | -1.179 |
| H23 | -1.547 | 1.668 | -2.322 |
| H24 | 3.059 | 2.474 | 0.792 |
| H25 | 4.298 | 1.683 | -1.751 |
| H26 | 3.856 | 0.196 | -0.900 |
| H27 | -0.699 | 1.982 | 1.104 |
| H28 | -1.249 | 0.335 | 2.874 |

FC(F)/C=C\C=C/C(F)F

Bonds of each atom but hydrogen, with their lengths:
F1: C2 1.360
C2: F1 1.360, F3 1.360, C4 1.487, H11 1.086
F3: C2 1.360
C4: C2 1.487, C5 1.340, H12 1.082
C5: C4 1.340, C6 1.455, H13 1.082
C6: C5 1.455, C7 1.341, H14 1.081
C7: C6 1.341, C8 1.487, H15 1.082
C8: C7 1.487, F9 1.361, F10 1.361, H16 1.086
F9: C8 1.361
F10: C8 1.361

Angles: F1–C2–F3 107°, F1–C2–C4 109°, F3–C2–C4 109°, C2–C4–C5 126°, C4–C5–C6 126°, C5–C6–C7 126°, C6–C7–C8 126°, C7–C8–F9 109°, C7–C8–F10 109°, F9–C8–F10 107°

| atom | x (Å) | y (Å) | z (Å) |
| --- | --- | --- | --- |
| F1 | 0.183 | 0.003 | 3.672 |
| C2 | 0.371 | 0.776 | 2.569 |
| F3 | 1.158 | 1.817 | 2.953 |
| C4 | 1.071 | -0.016 | 1.523 |
| C5 | 0.623 | -0.249 | 0.282 |
| C6 | -0.633 | 0.230 | -0.274 |
| C7 | -1.075 | 0.008 | -1.520 |
| C8 | -0.366 | -0.767 | -2.572 |
| F9 | -1.163 | -1.785 | -2.997 |
| F10 | -0.145 | 0.031 | -3.652 |
| H11 | -0.595 | 1.180 | 2.279 |
| H12 | 2.024 | -0.418 | 1.841 |
| H13 | 1.258 | -0.846 | -0.359 |
| H14 | -1.272 | 0.819 | 0.369 |
| H15 | -2.027 | 0.412 | -1.838 |
| H16 | 0.587 | -1.194 | -2.274 |

N/C=C\C=C/S

Bonds of each atom but hydrogen, with their lengths:
N1: C2 1.377, H7 1.004, H8 1.008
C2: N1 1.377, C3 1.349, H9 1.082
C3: C2 1.349, C4 1.459, H10 1.081
C4: C3 1.459, C5 1.343, H11 1.086
C5: C4 1.343, S6 1.752, H12 1.080
S6: C5 1.752, H13 1.342

Angles: N1–C2–C3 127°, C2–C3–C4 126°, C3–C4–C5 128°, C4–C5–S6 127°

| atom | x (Å) | y (Å) | z (Å) |
| --- | --- | --- | --- |
| N1 | 0.108 | 1.777 | -0.224 |
| C2 | -0.937 | 1.043 | 0.292 |
| C3 | -1.163 | -0.277 | 0.128 |
| C4 | -0.315 | -1.216 | -0.598 |
| C5 | 1.007 | -1.411 | -0.460 |
| S6 | 2.070 | -0.653 | 0.709 |
| H7 | 0.287 | 2.659 | 0.220 |
| H8 | 0.948 | 1.273 | -0.461 |
| H9 | -1.679 | 1.636 | 0.810 |
| H10 | -2.119 | -0.644 | 0.475 |
| H11 | -0.815 | -1.871 | -1.305 |
| H12 | 1.520 | -2.132 | -1.079 |
| H13 | 1.088 | -0.180 | 1.492 |

C/C(C#N)=C/c1cccs1

Bonds of each atom but hydrogen, with their lengths:
C1: C2 1.502, H11 1.087, H12 1.089, H13 1.090
C2: C1 1.502, C3 1.431, C5 1.348
C3: C2 1.431, N4 1.160
N4: C3 1.160
C5: C2 1.348, C6 1.449, H14 1.085
C6: C5 1.449, C7 1.378, S10 1.726
C7: C6 1.378, C8 1.416, H15 1.077
C8: C7 1.416, C9 1.369, H16 1.078
C9: C8 1.369, S10 1.704, H17 1.075
S10: C6 1.726, C9 1.704

Angles: C1–C2–C3 116°, C1–C2–C5 123°, C3–C2–C5 121°, C2–C3–N4 178°, C2–C5–C6 129°, C5–C6–C7 132°, C5–C6–S10 117°, C7–C6–S10 110°, C6–C7–C8 113°, C7–C8–C9 113°, C8–C9–S10 111°, C6–S10–C9 93°

| atom | x (Å) | y (Å) | z (Å) |
| --- | --- | --- | --- |
| C1 | -2.933 | -0.648 | 0.773 |
| C2 | -1.458 | -0.605 | 0.494 |
| C3 | -0.725 | -1.782 | 0.846 |
| N4 | -0.165 | -2.752 | 1.146 |
| C5 | -0.847 | 0.467 | -0.049 |
| C6 | 0.554 | 0.654 | -0.368 |
| C7 | 1.654 | -0.161 | -0.211 |
| C8 | 2.851 | 0.444 | -0.666 |
| C9 | 2.654 | 1.705 | -1.161 |
| S10 | 1.014 | 2.159 | -1.078 |
| H11 | -3.401 | 0.282 | 0.460 |
| H12 | -3.402 | -1.475 | 0.241 |
| H13 | -3.119 | -0.793 | 1.837 |
| H14 | -1.490 | 1.310 | -0.280 |
| H15 | 1.610 | -1.151 | 0.212 |
| H16 | 3.817 | -0.034 | -0.629 |
| H17 | 3.385 | 2.381 | -1.567 |